# Conformers (computed, gas phase, atoms numbered as in the SMILES, hydrogens last, ±0.4 kJ/mol)

## C=C(/C=C/P(C)C)P(C)C

conformer	shape	energy above the lowest (kJ/mol)
1	C1-C2-C3-C4 -170°; C3-C4-P5-C6 132°; C1-C2-P8-C9 -8°	0.00
2	C1-C2-C3-C4 -43°; C3-C4-P5-C6 -127°; C1-C2-P8-C9 -121°	8.38
3	C1-C2-C3-C4 -45°; C3-C4-P5-C6 129°; C1-C2-P8-C9 135°	8.47

## C=C(/C=C/P(C)C)[S@](C)=O

conformer	shape	energy above the lowest (kJ/mol)
1	C1-C2-C3-C4 169°; C3-C4-P5-C6 -129°; C1-C2-S8-C9 109°	0.00
2	C1-C2-C3-C4 171°; C3-C4-P5-C6 -20°; C1-C2-S8-C9 107°	1.31
3	C1-C2-C3-C4 -36°; C3-C4-P5-C6 -124°; C1-C2-S8-C9 115°	6.06

## C=C(/C=C\S(C)(=O)=O)C(C)=O

conformer	shape	energy above the lowest (kJ/mol)
1	C1-C2-C3-C4 -137°; C3-C4-S5-C6 -105°; C1-C2-C9-C10 30°	0.00
2	C1-C2-C3-C4 -48°; C3-C4-S5-C6 -57°; C1-C2-C9-C10 3°	8.37
3	C1-C2-C3-C4 -44°; C3-C4-S5-C6 -152°; C1-C2-C9-C10 7°	8.78
4	C1-C2-C3-C4 -53°; C3-C4-S5-C6 -54°; C1-C2-C9-C10 -167°	16.86